Computed reaction energies (gas phase, 298.15 K, ±3 kJ/mol)

reaction: type | ΔH (kJ/mol) | Gibbs energy of reaction (kJ/mol)
CC(=O)C=CCS(C)(=O)=O + BrBr = CC(=O)C(Br)C(Br)CS(C)(=O)=O: addition of bromine to the C=C bond | -99.0 | -45.7
CC(=O)C=CCS(C)(=O)=O + Cl = CC(=O)CC(Cl)CS(C)(=O)=O: addition of hydrogen chloride to the C=C bond | -60.3 | -10.0
CC(=O)C=CCS(C)(=O)=O + ClCl = CC(=O)C=CCS(=O)(=O)CCl + Cl: chlorination of a saturated carbon | -94.5 | -91.3
CC(=O)C=CCS(C)(=O)=O + [H][H] = CC(O)C=CCS(C)(=O)=O: hydrogenation of the C=O bond | -56.6 | -15.7